A distorted molecule, calculated positions (bohr) and forces (hartree/bohr, ±0.00018). Atoms in the order of the SMILES, hydrogens last

O=C(CCO)COC(F)(F)F:

Energy above the relaxed shape: 0.2026 hartree

{"atoms": ["O", "C", "C", "C", "O", "C", "O", "C", "F", "F", "F", "H", "H", "H", "H", "H", "H", "H"],
 "positions": [[-1.177, -0.806, 3.873], [-0.433, -0.15, 1.783], [2.416, -0.305, 0.53], [3.612, -1.52, 2.844], [3.258, -3.9, 3.451], [-2.264, 0.473, -0.291], [-1.604, 1.781, -2.633], [-3.123, 2.273, -4.327], [-1.766, 3.221, -6.247], [-5.083, 3.393, -3.736], [-4.143, -0.104, -5.195], [2.555, 1.343, 0.117], [2.465, -1.746, -1.024], [3.945, -0.586, 4.54], [5.853, -1.261, 1.779], [2.088, -3.964, 4.729], [-3.613, -0.879, -0.582], [-3.788, 2.299, 0.849]],
 "forces": [[0.0187, 0.017, -0.0336], [0.0097, -0.0242, -0.0532], [-0.1076, -0.2329, 0.118], [0.15, 0.0633, -0.0775], [0.0052, -0.0672, -0.0393], [-0.077, 0.1286, 0.0405], [0.1113, -0.0313, 0.1172], [-0.004, -0.0949, -0.0951], [-0.0244, 0.0102, 0.0039], [-0.0653, 0.0728, 0.0149], [0.011, 0.0153, -0.0085], [0.0484, 0.2017, -0.0532], [-0.0069, 0.0205, 0.0114], [-0.0083, 0.0427, 0.021], [-0.0415, -0.0196, 0.0416], [-0.0343, -0.0049, 0.0336], [-0.0275, -0.0425, -0.0139], [0.0425, -0.0546, -0.0279]]}